# Computed reaction thermochemistry (gas phase, 298.15 K, from a machine-learned potential, ±0.6 kcal/mol)

| reaction | type | ΔH (kcal/mol) | Gibbs energy of reaction (kcal/mol) |
| --- | --- | --- | --- |
| OCCn1cnnc1 + ClCl (chlorine) -> OCC(Cl)n1cnnc1 + Cl (hydrogen chloride) | chlorination of a saturated carbon | -27.9 | -26.9 |
| OCCn1cnnn1 + ClCl (chlorine) -> OC(Cl)Cn1cnnn1 + Cl (hydrogen chloride) | chlorination of a saturated carbon | -32.8 | -32.0 |